Bonds broken and formed, calculated (isolated molecules, 298.15 K, bond dissociation enthalpies in kJ/mol, ±2 kJ/mol)

C=Cc1ccnc(C(C)(C)C)n1 + water (O) -> tert-butanol (CC(C)(C)O) + C=Cc1ccncn1; broken C-C in C=Cc1ccnc(C(C)(C)C)n1 411, O-H in water (O) 496; formed C-O in tert-butanol (CC(C)(C)O) 402, C-H in C=Cc1ccncn1 454; ΔH 907 - 856 = 51 kJ/mol

CC(=O)C1CCCC(C(C)(C)C)C1 + methane (C) -> neopentane (CC(C)(C)C) + acetylcyclohexane (CC(=O)C1CCCCC1); broken C-C in CC(=O)C1CCCC(C(C)(C)C)C1 348, C-H in methane (C) 438; formed C-C in neopentane (CC(C)(C)C) 366, C-H in acetylcyclohexane (CC(=O)C1CCCCC1) 413; ΔH 786 - 779 = 7 kJ/mol